# Bond strengths (calculated, isolated molecules, 298.15 K, machine-learned potential, ±2 kJ/mol)

## COc1ccc2cccc([N+](=O)[O-])c2c1

bond  radicals formed                           bond dissociation enthalpy (kJ/mol)
C-O   [CH3] + [O]c1ccc2cccc([N+](=O)[O-])c2c1   278.9
C-N   COc1ccc2ccc[c]c2c1 + O=[N+][O-]           298.9
C-H   [CH2]Oc1ccc2cccc([N+](=O)[O-])c2c1 + [H]  412.4
C-O   C[O] + O=[N+]([O-])c1cccc2cc[c]cc12       435.3
C-H   COc1[c]c2c([N+](=O)[O-])cccc2cc1 + [H]    467.8
C-H   COc1ccc2[c]ccc([N+](=O)[O-])c2c1 + [H]    474.5
C-H   COc1c[c]c2cccc([N+](=O)[O-])c2c1 + [H]    474.9
C-H   COc1ccc2c[c]cc([N+](=O)[O-])c2c1 + [H]    477.0
C-H   COc1ccc2cc[c]c([N+](=O)[O-])c2c1 + [H]    480.8
C-H   COc1[c]cc2cccc([N+](=O)[O-])c2c1 + [H]    481.1

## COc1ccc2ccccc2c1

bond  radicals formed             bond dissociation enthalpy (kJ/mol)
C-O   [CH3] + [O]c1ccc2ccccc2c1   264.9
C-H   [CH2]Oc1ccc2ccccc2c1 + [H]  409.6
C-O   C[O] + [c]1ccc2ccccc2c1     429.6
C-H   COc1ccc2cc[c]cc2c1 + [H]    471.3
C-H   COc1ccc2[c]cccc2c1 + [H]    472.7
C-H   COc1ccc2ccc[c]c2c1 + [H]    472.7
C-H   COc1ccc2c[c]ccc2c1 + [H]    472.7
C-H   COc1c[c]c2ccccc2c1 + [H]    473.3
C-H   COc1[c]c2ccccc2cc1 + [H]    474.6
C-H   COc1[c]cc2ccccc2c1 + [H]    476.6

## COc1cccc2ccc(Br)cc12

bond  radicals formed                 bond dissociation enthalpy (kJ/mol)
C-O   [CH3] + [O]c1cccc2ccc(Br)cc12   250.5
C-Br  COc1cccc2cc[c]cc12 + [Br]       344.8
C-H   [CH2]Oc1cccc2ccc(Br)cc12 + [H]  410.5
C-O   C[O] + Brc1ccc2ccc[c]c2c1       431.0
C-H   COc1c[c]cc2ccc(Br)cc12 + [H]    471.4
C-H   COc1[c]ccc2ccc(Br)cc12 + [H]    472.7
C-H   COc1cccc2[c]cc(Br)cc12 + [H]    473.9
C-H   COc1cccc2c[c]c(Br)cc12 + [H]    477.4
C-H   COc1cc[c]c2ccc(Br)cc12 + [H]    477.5
C-H   COc1cccc2ccc(Br)[c]c12 + [H]    481.3

## COc1cccc2ccc(C#N)cc12

bond  radicals formed                  bond dissociation enthalpy (kJ/mol)
C-O   [CH3] + N#Cc1ccc2cccc([O])c2c1   255.0
C-H   [CH2]Oc1cccc2ccc(C#N)cc12 + [H]  411.7
C-O   C[O] + N#Cc1ccc2ccc[c]c2c1       432.9
C-H   COc1c[c]cc2ccc(C#N)cc12 + [H]    471.3
C-H   COc1[c]ccc2ccc(C#N)cc12 + [H]    473.6
C-H   COc1cccc2[c]cc(C#N)cc12 + [H]    475.8
C-H   COc1cc[c]c2ccc(C#N)cc12 + [H]    478.3
C-H   COc1cccc2c[c]c(C#N)cc12 + [H]    479.3
C-H   COc1cccc2ccc(C#N)[c]c12 + [H]    483.3
C-C   COc1cccc2cc[c]cc12 + [C]#N       562.3

## COc1cccc2ccc(C(=O)O)cc12

bond  radicals formed                     bond dissociation enthalpy (kJ/mol)
C-O   [CH3] + [O]c1cccc2ccc(C(=O)O)cc12   252.3
C-H   [CH2]Oc1cccc2ccc(C(=O)O)cc12 + [H]  410.6
C-O   C[O] + O=C(O)c1ccc2ccc[c]c2c1       431.1
C-C   COc1cccc2cc[c]cc12 + O=[C]O         449.7
C-O   COc1cccc2ccc([C]=O)cc12 + [OH]      456.6
O-H   COc1cccc2ccc(C([O])=O)cc12 + [H]    457.0
C-H   COc1c[c]cc2ccc(C(=O)O)cc12 + [H]    470.7
C-H   COc1[c]ccc2ccc(C(=O)O)cc12 + [H]    473.0
C-H   COc1cccc2[c]cc(C(=O)O)cc12 + [H]    474.6
C-H   COc1cc[c]c2ccc(C(=O)O)cc12 + [H]    477.7
C-H   COc1cccc2c[c]c(C(=O)O)cc12 + [H]    477.8
C-H   COc1cccc2ccc(C(=O)O)[c]c12 + [H]    480.5

## COc1cccc2ccc(C(C)=O)cc12

bond  radicals formed                     bond dissociation enthalpy (kJ/mol)
C-O   [CH3] + CC(=O)c1ccc2cccc([O])c2c1   250.2
C-C   COc1cccc2ccc([C]=O)cc12 + [CH3]     355.5
C-H   [CH2]C(=O)c1ccc2cccc(OC)c2c1 + [H]  404.5
C-H   [CH2]Oc1cccc2ccc(C(C)=O)cc12 + [H]  410.6
C-C   COc1cccc2cc[c]cc12 + C[C]=O         413.7
C-O   C[O] + CC(=O)c1ccc2ccc[c]c2c1       431.4
C-H   COc1c[c]cc2ccc(C(C)=O)cc12 + [H]    470.8
C-H   COc1cccc2ccc(C(C)=O)[c]c12 + [H]    472.1
C-H   COc1cccc2c[c]c(C(C)=O)cc12 + [H]    472.2
C-H   COc1[c]ccc2ccc(C(C)=O)cc12 + [H]    472.7
C-H   COc1cccc2[c]cc(C(C)=O)cc12 + [H]    473.1
C-H   COc1cc[c]c2ccc(C(C)=O)cc12 + [H]    477.6